Relaxed molecules, calculated positions (Å). Atoms in the order of the SMILES, hydrogens last

c1cncc(-c2ccco2)c1

18
c1cncc(-c2ccco2)c1
C -0.629 -1.553 -2.223
C -0.841 -2.717 -1.491
N -0.714 -2.781 -0.164
C -0.365 -1.664 0.474
C -0.127 -0.443 -0.163
C 0.252 0.741 0.592
C 0.533 2.025 0.234
C 0.837 2.725 1.442
C 0.719 1.818 2.440
O 0.364 0.604 1.944
C -0.267 -0.400 -1.550
H -0.748 -1.558 -3.297
H -1.125 -3.635 -1.988
H -0.268 -1.737 1.549
H 0.525 2.425 -0.764
H 1.105 3.761 1.550
H 0.847 1.869 3.505
H -0.095 0.521 -2.090

Aromatic bonds: C1:C2, C1:C11, C2:N3, N3:C4, C4:C5, C5:C11, C6:C7, C6:O10, C7:C8, C8:C9, C9:O10

C[S@](=O)[C@@H]1C(=O)OC[C@H]1c1cccs1

24
C[S@](=O)[C@@H]1C(=O)OC[C@H]1c1cccs1
C 0.549 0.090 -3.556
S 1.401 0.724 -2.113
O 2.499 -0.215 -1.789
C 0.046 0.338 -0.931
C -1.008 1.422 -1.044
O -1.851 1.537 -1.885
O -0.846 2.305 -0.036
C 0.305 1.964 0.759
C 0.571 0.477 0.497
C -0.132 -0.442 1.448
C 0.411 -1.514 2.100
C -0.532 -2.206 2.910
C -1.774 -1.647 2.852
S -1.808 -0.279 1.819
H 1.181 0.296 -4.416
H 0.426 -0.984 -3.424
H -0.412 0.592 -3.648
H -0.345 -0.647 -1.176
H 0.063 2.179 1.795
H 1.139 2.585 0.434
H 1.637 0.249 0.537
H 1.449 -1.794 1.997
H -0.298 -3.073 3.507
H -2.671 -1.956 3.362

Double bonds: S2=O3, C5=O6
Aromatic bonds: C10:C11, C10:S14, C11:C12, C12:C13, C13:S14

C[C@H]1CC[C@H]1N(C)C

23
C[C@H]1CC[C@H]1N(C)C
C 1.140 -0.493 1.757
C 0.359 0.694 1.225
C 1.285 1.763 0.593
C 1.040 1.109 -0.786
C -0.234 0.482 -0.193
N -0.590 -0.858 -0.598
C -1.786 -1.284 0.105
C -0.810 -0.914 -2.031
H 1.689 -0.203 2.654
H 0.488 -1.327 2.012
H 1.856 -0.856 1.022
H -0.342 1.055 1.976
H 2.310 1.797 0.958
H 0.854 2.761 0.645
H 1.780 0.341 -1.001
H 0.932 1.760 -1.651
H -1.081 1.176 -0.338
H -2.658 -0.658 -0.144
H -1.625 -1.228 1.180
H -2.019 -2.316 -0.155
H -1.054 -1.935 -2.322
H -1.633 -0.256 -2.353
H 0.094 -0.613 -2.557

N#C/C=C/C=C\C=C\[N+](=O)[O-]

17
N#C/C=C/C=C\C=C\[N+](=O)[O-]
N 2.912 4.056 -0.375
C 2.790 2.904 -0.386
C 2.661 1.484 -0.402
C 1.477 0.871 -0.223
C 1.359 -0.569 -0.240
C 0.217 -1.270 -0.073
C -1.088 -0.693 0.158
C -2.173 -1.454 0.321
N -3.470 -0.846 0.557
O -3.555 0.372 0.604
O -4.405 -1.627 0.694
H 3.567 0.916 -0.566
H 0.597 1.477 -0.063
H 2.276 -1.121 -0.404
H 0.271 -2.351 -0.110
H -1.219 0.379 0.209
H -2.217 -2.530 0.300

Double bonds: C3=C4, C5=C6, C7=C8, N9=O10
Triple bond: N1#C2

Cc1ccc([C@H]2O[C@@H]2C(C)C)cc1

29
Cc1ccc([C@H]2O[C@@H]2C(C)C)cc1
C 4.835 1.160 -0.164
C 3.352 1.015 0.027
C 2.808 0.733 1.277
C 1.431 0.618 1.448
C 0.569 0.774 0.367
C -0.892 0.607 0.550
O -1.740 1.189 -0.451
C -1.696 -0.236 -0.342
C -2.958 -0.918 0.102
C -3.972 -0.920 -1.035
C -2.643 -2.332 0.576
C 1.106 1.063 -0.887
C 2.478 1.180 -1.051
H 5.095 2.184 -0.429
H 5.375 0.900 0.745
H 5.191 0.514 -0.966
H 3.464 0.608 2.128
H 1.028 0.406 2.431
H -1.257 0.741 1.563
H -1.166 -0.716 -1.163
H -3.363 -0.338 0.935
H -4.166 0.093 -1.381
H -3.595 -1.502 -1.880
H -4.914 -1.364 -0.718
H -2.189 -2.912 -0.230
H -3.551 -2.846 0.886
H -1.948 -2.323 1.416
H 0.436 1.212 -1.724
H 2.881 1.409 -2.029

Aromatic bonds: C2:C3, C2:C13, C3:C4, C4:C5, C5:C12, C12:C13

CC(C)CC(=O)OO[N+](=O)[O-]

20
CC(C)CC(=O)OO[N+](=O)[O-]
C -0.748 1.908 -1.808
C -0.456 1.142 -0.526
C -1.640 0.269 -0.127
C 0.804 0.295 -0.707
C 1.235 -0.330 0.587
O 1.307 0.174 1.661
O 1.554 -1.668 0.352
O 2.074 -2.261 1.515
N 0.944 -2.661 2.395
O 1.369 -3.166 3.383
O -0.154 -2.438 2.000
H -0.937 1.219 -2.633
H -1.632 2.533 -1.688
H 0.086 2.551 -2.088
H -0.258 1.853 0.278
H -1.855 -0.460 -0.912
H -2.531 0.877 0.019
H -1.448 -0.275 0.797
H 1.637 0.917 -1.041
H 0.649 -0.481 -1.457

Double bonds: C5=O6, N9=O10